## Calculated conformers (gas phase, atoms numbered as in the SMILES, hydrogens last, from a machine-learned potential, ±0.4 kJ/mol)

### C[Si](C)(C)[C@@H]1CCC[C@](O)(B(O)O)[C@@H]1CN

conformer: shape | relative energy (kJ/mol)
1: C1-Si2-C5-C6 28°; C8-C9-O10-H33 53°; C8-C9-B11-O12 119°; C9-B11-O12-H34 -1°; C9-B11-O13-H35 179°; Si2 on C5 axial; O10 on C9 equatorial; B11 on C9 axial; C15 on C14 equatorial; hydrogen bond O12-H···O10 2.03 Å | 0.0
2: C1-Si2-C5-C6 -71°; C8-C9-O10-H33 -163°; C8-C9-B11-O12 164°; C9-B11-O12-H34 -178°; C9-B11-O13-H35 2°; Si2 on C5 equatorial; O10 on C9 axial; B11 on C9 equatorial; C15 on C14 axial | 7.9
3: C1-Si2-C5-C6 53°; C8-C9-O10-H33 -45°; C8-C9-B11-O12 -154°; C9-B11-O12-H34 -170°; C9-B11-O13-H35 173°; Si2 on C5 equatorial; O10 on C9 axial; B11 on C9 equatorial; C15 on C14 axial | 25.4

### C[Si](C)(C)[C@@H]1CCC[C@](O)(B(O)O)[C@H]1CN

1: C1-Si2-C5-C6 -152°; C8-C9-O10-H33 -173°; C8-C9-B11-O12 87°; C9-B11-O12-H34 7°; C9-B11-O13-H35 171°; Si2 on C5 equatorial; O10 on C9 axial; B11 on C9 equatorial; C15 on C14 equatorial; hydrogen bond O12-H···O10 2.30 Å | 0.0
2: C1-Si2-C5-C6 -158°; C8-C9-O10-H33 65°; C8-C9-B11-O12 -65°; C9-B11-O12-H34 179°; C9-B11-O13-H35 0°; Si2 on C5 equatorial; O10 on C9 axial; B11 on C9 equatorial; C15 on C14 equatorial; hydrogen bond O13-H···O10 2.10 Å; hydrogen bond N16-H···O10 2.27 Å | 4.8